**Bond dissociation enthalpy by substituent (computed, isolated molecules, 298.15 K, ±2 kJ/mol)**

substituent: molecule, product, bond dissociation enthalpy (kJ/mol)
isopropyl: CC(C)c1cccc(NCN)c1, CC(C)c1c[c]ccc1 + [NH]CN, 419
dimethylamino: CN(C)c1cccc(NCN)c1, CN(C)c1c[c]ccc1 + [NH]CN, 419
cyclopropyl: NCNc1cccc(C2CC2)c1, [NH]CN + [c]1cccc(C2CC2)c1, 419
methyl: Cc1cccc(NCN)c1, Cc1c[c]ccc1 + [NH]CN, 419
tert-butyl: CC(C)(C)c1cccc(NCN)c1, CC(C)(C)c1c[c]ccc1 + [NH]CN, 419
H: NCNc1ccccc1, [NH]CN + [c]1ccccc1, 419
ethyl: CCc1cccc(NCN)c1, CCc1c[c]ccc1 + [NH]CN, 419
hydroxymethyl: NCNc1cccc(CO)c1, [NH]CN + OCc1c[c]ccc1, 419
methoxy: COc1cccc(NCN)c1, COc1c[c]ccc1 + [NH]CN, 420
amino: NCNc1cccc(N)c1, [NH]CN + Nc1c[c]ccc1, 420
phenyl: NCNc1cccc(-c2ccccc2)c1, [NH]CN + [c]1cccc(-c2ccccc2)c1, 420
vinyl: C=Cc1cccc(NCN)c1, C=Cc1c[c]ccc1 + [NH]CN, 420
aminomethyl: NCNc1cccc(CN)c1, [NH]CN + NCc1c[c]ccc1, 420
methylthio: CSc1cccc(NCN)c1, CSc1c[c]ccc1 + [NH]CN, 420
mercapto: NCNc1cccc(S)c1, [NH]CN + Sc1c[c]ccc1, 421
ethynyl: C#Cc1cccc(NCN)c1, C#Cc1c[c]ccc1 + [NH]CN, 421
bromo: NCNc1cccc(Br)c1, [NH]CN + Brc1c[c]ccc1, 422
hydroxy: NCNc1cccc(O)c1, [NH]CN + Oc1c[c]ccc1, 422
chloro: NCNc1cccc(Cl)c1, [NH]CN + Clc1c[c]ccc1, 422
acetyl: CC(=O)c1cccc(NCN)c1, CC(=O)c1c[c]ccc1 + [NH]CN, 422
benzyl: NCNc1cccc(Cc2ccccc2)c1, [NH]CN + [c]1cccc(Cc2ccccc2)c1, 422
methoxycarbonyl: COC(=O)c1cccc(NCN)c1, COC(=O)c1c[c]ccc1 + [NH]CN, 422
fluoro: NCNc1cccc(F)c1, [NH]CN + Fc1c[c]ccc1, 422
carboxy: NCNc1cccc(C(=O)O)c1, [NH]CN + O=C(O)c1c[c]ccc1, 423
formyl: NCNc1cccc(C=O)c1, [NH]CN + O=Cc1c[c]ccc1, 423
carbamoyl: NCNc1cccc(C(N)=O)c1, [NH]CN + NC(=O)c1c[c]ccc1, 423
acetamido: CC(=O)Nc1cccc(NCN)c1, CC(=O)Nc1c[c]ccc1 + [NH]CN, 423
trifluoromethyl: NCNc1cccc(C(F)(F)F)c1, [NH]CN + FC(F)(F)c1c[c]ccc1, 424
cyano: N#Cc1cccc(NCN)c1, N#Cc1c[c]ccc1 + [NH]CN, 425
acetoxy: CC(=O)Oc1cccc(NCN)c1, CC(=O)Oc1c[c]ccc1 + [NH]CN, 425
nitro: NCNc1cccc([N+](=O)[O-])c1, [NH]CN + O=[N+]([O-])c1c[c]ccc1, 426
methylsulfonyl: CS(=O)(=O)c1cccc(NCN)c1, CS(=O)(=O)c1c[c]ccc1 + [NH]CN, 426